Bonds broken and formed (computed, gas phase, 298.15 K, bond dissociation enthalpies in kcal/mol, ±0.5 kcal/mol):

CCC1CCC(Br)CC1C=O + S (hydrogen sulfide) -> O=CS + CCC1CCC(Br)CC1: ΔH -0.6 kcal/mol
  broken: C-C in CCC1CCC(Br)CC1C=O 81.4, S-H in S (hydrogen sulfide) 90.9
  formed: C-S in O=CS 73.9, C-H in CCC1CCC(Br)CC1 99.0